Tautomers, calculated (isolated molecules, 298.15 K, machine-learned potential, ±0.3 kcal/mol):

| tautomer A | tautomer B | ΔH (A to B) (kcal/mol) | ΔG (A to B) (kcal/mol) | B at equilibrium (%) |
| --- | --- | --- | --- | --- |
| Oc1ccc(F)[nH]1 | O=C1CCC(F)=N1 | -15.4 | -15.0 | >99 |
| Oc1ccc(F)[nH]1 | OC1=NC(F)=CC1 | -3.2 | -2.4 | 98 |
| Oc1ccc(F)[nH]1 | OC1=CCC(F)=N1 | -0.8 | -0.1 | 53 |
| Oc1ccc(F)[nH]1 | O=C1CC=C(F)N1 | -11.6 | -11.5 | >99 |
| Oc1ccc(O)[nH]1 | O=C1CCC(O)=N1 | -21.6 | -21.0 | >99 |
| Oc1ccc(O)[nH]1 | O=C1CCC(=O)N1 | -37.5 | -36.8 | >99 |
| Oc1ccc(O)[nH]1 | OC1=CCC(O)=N1 | -4.7 | -3.9 | >99 |
| Oc1ccc(O)[nH]1 | O=C1CC=C(O)N1 | -13.3 | -12.9 | >99 |
| Oc1ccc(S)[nH]1 | OC1=CCC(S)=N1 | 5.7 | 6.0 | <1 |
| Oc1ccc(S)[nH]1 | OC1=NC(=S)CC1 | -3.9 | -3.6 | >99 |
| Oc1ccc(S)[nH]1 | O=C1CCC(S)=N1 | -8.6 | -8.5 | >99 |
| Oc1ccc(S)[nH]1 | OC1=CCC(=S)N1 | 1.6 | 2.0 | 3 |
| Sc1ccc(Cc2ccccc2)[nH]1 | S=C1CC=C(Cc2ccccc2)N1 | 3.3 | 3.6 | <1 |
| Sc1ccc(Cc2ccccc2)[nH]1 | SC1=NC(Cc2ccccc2)=CC1 | 10.6 | 10.6 | <1 |
| Sc1ccc(Cl)[nH]1 | S=C1CCC(Cl)=N1 | 7.6 | 7.4 | <1 |
| Sc1ccc(Cl)[nH]1 | S=C1CC=C(Cl)N1 | 4.4 | 4.6 | <1 |
| Sc1ccc(Cl)[nH]1 | SC1=CCC(Cl)=N1 | 11.0 | 10.4 | <1 |
| Sc1ccc(Cl)[nH]1 | SC1=NC(Cl)=CC1 | 10.2 | 10.3 | <1 |
| Sc1ccc(S)[nH]1 | S=C1CCC(S)=N1 | 6.4 | 6.2 | <1 |
| Sc1ccc(S)[nH]1 | SC1=CCC(S)=N1 | 11.4 | 10.6 | <1 |
| Sc1ccc(S)[nH]1 | S=C1CCC(=S)N1 | -7.5 | -7.1 | >99 |
| Sc1ccc(S)[nH]1 | S=C1CC=C(S)N1 | 6.4 | 5.8 | <1 |
| Brc1cc(-c2ccccc2)[nH]n1 | Brc1cc(-c2ccccc2)n[nH]1 | 0.5 | 0.5 | 30 |
| C#CCc1cc(-c2ccncc2)[nH]n1 | C#CCc1cc(-c2ccncc2)n[nH]1 | -1.4 | -1.1 | 87 |
| C#CCc1cc(-c2ccncc2)[nH]n1 | C#CCC1=CC(=C2C=CNC=C2)N=N1 | 25.5 | 25.6 | <1 |